**Conformers, calculated (isolated molecules, atoms numbered as in the SMILES, hydrogens last, ±0.1 kcal/mol)**

CN(C)[C@@H]1CCN[C@H](N(C)c2ccncn2)C1

| conformer | shape | energy above the lowest (kcal/mol) |
| --- | --- | --- |
| 1 | C1-N2-C4-C5 -163°; N7-C8-N9-C10 -56°; C8-N9-C11-C12 170°; N2 on C4 equatorial; N9 on C8 equatorial | 0.00 |
| 2 | C1-N2-C4-C5 56°; N7-C8-N9-C10 -58°; C8-N9-C11-C12 170°; N2 on C4 equatorial; N9 on C8 equatorial | 0.17 |
| 3 | C1-N2-C4-C5 -58°; N7-C8-N9-C10 -55°; C8-N9-C11-C12 -9°; N2 on C4 equatorial; N9 on C8 equatorial | 1.39 |
| 4 | C1-N2-C4-C5 -163°; N7-C8-N9-C10 139°; C8-N9-C11-C12 26°; N2 on C4 equatorial; N9 on C8 equatorial | 2.35 |
| 5 | C1-N2-C4-C5 -179°; N7-C8-N9-C10 111°; C8-N9-C11-C12 175°; N2 on C4 equatorial; N9 on C8 equatorial; hydrogen bond N7-H···N16 2.21 Å | 2.81 |

CC[C@@H]1CCC[C@H]1C(=O)OC

| conformer | shape | energy above the lowest (kcal/mol) |
| --- | --- | --- |
| 1 | C1-C2-C3-C4 -62°; C6-C7-C8-O9 19°; C7-C8-O10-C11 -177° | 0.00 |
| 2 | C1-C2-C3-C4 -65°; C6-C7-C8-O9 93°; C7-C8-O10-C11 176° | 0.36 |
| 3 | C1-C2-C3-C4 -173°; C6-C7-C8-O9 40°; C7-C8-O10-C11 -177° | 0.41 |
| 4 | C1-C2-C3-C4 -177°; C6-C7-C8-O9 -127°; C7-C8-O10-C11 180° | 0.66 |
| 5 | C1-C2-C3-C4 -63°; C6-C7-C8-O9 -137°; C7-C8-O10-C11 178° | 0.86 |

CCO[C@@H](OC)S[C@@]12CC[C@@H](NC)[C@@H]1[C@H](N(C)C)[C@@H](NN)N2

| conformer | shape | energy above the lowest (kcal/mol) |
| --- | --- | --- |
| 1 | C1-C2-O3-C4 -177°; C2-O3-C4-O5 -57°; O3-C4-O5-C6 -63°; O3-C4-S7-C8 76°; C4-S7-C8-C9 -177° | 0.00 |
| 2 | C1-C2-O3-C4 176°; C2-O3-C4-O5 67°; O3-C4-O5-C6 -166°; O3-C4-S7-C8 -74°; C4-S7-C8-C9 50° | 0.69 |
| 3 | C1-C2-O3-C4 104°; C2-O3-C4-O5 -56°; O3-C4-O5-C6 -158°; O3-C4-S7-C8 72°; C4-S7-C8-C9 175° | 0.94 |
| 4 | C1-C2-O3-C4 -175°; C2-O3-C4-O5 169°; O3-C4-O5-C6 -64°; O3-C4-S7-C8 -65°; C4-S7-C8-C9 62°; hydrogen bond N22-H···O5 2.19 Å | 3.00 |
| 5 | C1-C2-O3-C4 -103°; C2-O3-C4-O5 67°; O3-C4-O5-C6 -162°; O3-C4-S7-C8 66°; C4-S7-C8-C9 57°; hydrogen bond N22-H···O3 2.19 Å | 6.10 |